Reaction enthalpies from bond strengths, calculated (gas phase, 298.15 K, bond dissociation enthalpies in kJ/mol, machine-learned potential, ±2 kJ/mol)

CCc1cnc(S(C)(=O)=O)cn1 + water, O -> CS(=O)(=O)O + CCc1cnccn1
Broken: S-C in CCc1cnc(S(C)(=O)=O)cn1 316.1, O-H in water, O 496.4
Formed: S-O in CS(=O)(=O)O 378.3, C-H in CCc1cnccn1 450.8
ΔH = 812.5 - 829.1 = -16.6 kJ/mol